Geometry (computed, gas phase, Å, at the energy minimum)

30
C12H15NO2
C -1.477 -2.082 -2.522
C -0.679 1.838 1.913
C -1.587 -0.976 -3.264
H 2.352 -1.862 1.265
C 0.635 1.663 2.338
C 1.608 -2.091 -0.653
H 1.804 -2.797 -3.144
H -0.809 -0.236 -3.368
H 2.280 -2.922 -0.832
H -0.634 3.381 4.113
O -1.476 2.873 2.286
H -1.690 4.574 3.326
O -0.432 -2.498 -1.771
C -0.916 3.833 3.160
C 1.629 -1.495 0.545
H 0.951 -1.587 -3.838
C 1.357 0.561 1.885
C 0.807 -0.367 1.002
H -0.043 4.312 2.714
H -2.518 -0.802 -3.777
C -0.528 -0.185 0.611
H 0.461 -0.640 -1.723
N 1.508 -1.837 -3.033
C -1.259 0.902 1.056
H 1.103 2.361 3.015
H -1.007 -0.920 -0.019
H -2.294 -2.788 -2.449
H -2.289 1.039 0.759
H 2.377 0.429 2.222
C 0.766 -1.682 -1.819

Structure: C=CO[C@H](N)/C=C\c1ccc(OC)cc1

18
C6H7F3O2
C -0.383 -0.181 -1.065
O 0.398 0.221 1.120
H -0.183 -1.637 0.496
O 1.608 -1.219 -0.262
F -1.625 0.714 -3.321
H 1.392 -2.196 2.024
H -0.855 1.710 -0.254
H -0.442 -0.832 -1.926
H 2.079 -0.487 -0.669
C 0.740 -0.205 2.373
C -0.899 1.041 -1.101
F -0.938 2.679 -2.764
C -1.573 1.588 -2.313
C 0.340 -0.757 0.115
H 0.593 0.593 3.085
F -2.831 1.957 -2.039
H 1.388 -1.582 3.773
C 1.190 -1.406 2.728

Structure: C=CO[C@H](O)/C=C/C(F)(F)F

20
C7H10O3
H -3.700 -1.382 -0.616
H -4.396 0.443 -2.029
H 3.522 -0.887 0.738
C 1.594 -0.062 0.131
C -3.363 0.386 -1.726
H 0.070 -0.615 -2.110
H -1.243 1.103 -0.350
C 2.664 -0.341 1.113
H 1.912 0.273 -0.849
C 2.884 0.538 2.268
C 0.299 -0.189 0.410
C -0.789 0.133 -0.570
H -0.017 -0.519 1.391
H 2.225 1.387 2.399
O -0.347 0.223 -1.890
C -3.001 -0.622 -0.934
O 2.255 -0.735 2.419
O -1.770 -0.872 -0.402
H -2.674 1.125 -2.098
H 3.872 0.616 2.704

Structure: C=CO[C@H](O)/C=C/[C@H]1CO1

20
C7H10O3
H 0.158 1.382 -4.761
H 0.679 -1.551 0.008
H -0.681 0.704 1.584
O -0.302 1.586 -0.730
O 0.377 -0.431 3.800
H -1.741 -0.344 3.695
C 0.066 1.170 -3.708
H -1.042 -1.911 4.356
C -0.191 -0.247 1.412
C -0.910 -1.037 3.731
H -0.806 1.525 -3.183
H 0.539 -2.036 2.422
O 1.138 0.105 -1.815
C 0.006 -1.107 2.590
C 0.193 -0.599 0.187
H 0.423 1.917 -0.190
C -0.028 0.253 -1.028
H 1.949 0.209 -3.648
C 1.059 0.509 -3.115
H -0.886 -0.097 -1.607

Structure: C=CO[C@H](O)/C=C/[C@@H]1CO1